Distorted molecules: calculated positions (Å) and forces (eV/Å, ±0.009); atoms in the order of the SMILES, hydrogens last

O=C(/C=C/S)CF

Energy above the relaxed shape: 0.764 eV

atom x y z Fx Fy Fz
O1 -1.164 1.589 0.153 -0.006 0.028 -0.027
C2 -0.392 0.787 -0.336 -0.034 0.008 0.048
C3 0.115 -0.402 0.364 0.191 -0.372 0.176
C4 -0.293 -0.634 1.621 -0.932 0.804 0.797
S5 -0.010 -1.826 2.825 2.844 -1.992 -3.187
C6 0.072 1.038 -1.758 -0.007 -0.014 0.011
F7 0.933 0.059 -2.214 0.016 -0.003 -0.007
H8 0.803 -1.055 -0.152 0.031 -0.044 -0.009
H9 -0.986 0.060 2.081 -0.122 0.458 -0.424
H10 0.974 -2.560 1.790 -1.980 1.128 2.614
H11 -0.799 1.068 -2.409 -0.009 -0.002 0.003
H12 0.583 1.999 -1.795 0.008 0.000 0.005

C=C[C@@H](O)S/C=C/OC(C)=O

Energy above the relaxed shape: 10.637 eV

atom x y z Fx Fy Fz
C1 1.171 2.794 1.488 8.802 -17.356 -18.475
C2 1.333 2.802 -0.168 -4.767 5.404 14.570
C3 2.073 1.989 -0.784 5.337 -11.474 -3.983
O4 2.846 0.832 0.055 -0.614 1.616 -0.250
S5 1.004 1.058 -2.022 -1.925 -0.758 2.277
C6 -0.155 0.426 -0.621 0.045 0.628 -3.205
C7 -0.511 -0.882 -0.863 0.384 6.280 2.660
O8 -1.394 -1.297 -0.049 -4.278 -3.765 2.321
C9 -1.690 -2.847 -0.090 -10.313 18.127 12.584
C10 -2.718 -3.007 0.859 -5.892 -4.592 -5.154
O11 -1.163 -3.541 -0.626 13.051 -15.808 -13.707
H12 0.908 3.393 1.979 -7.325 15.845 11.820
H13 1.684 1.908 1.921 -0.662 0.786 -0.418
H14 1.094 3.714 -0.545 -0.891 2.219 -1.436
H15 2.681 2.317 -1.524 2.596 1.576 -1.497
H16 3.244 0.012 -0.374 -1.352 2.208 -0.368
H17 -0.811 1.206 -0.035 1.517 -1.906 -1.253
H18 -0.062 -1.646 -1.273 3.092 -3.030 -3.290
H19 -2.652 -2.742 1.767 1.398 2.193 6.509
H20 -3.690 -2.581 0.522 0.856 0.380 -0.121
H21 -3.048 -4.114 0.810 0.942 1.427 0.414

O=C(O)C[C@@H]1COC(=O)[C@@H]1B(O)O

Energy above the relaxed shape: 0.593 eV

atom x y z Fx Fy Fz
O1 -1.637 0.374 2.062 0.364 0.043 -0.327
C2 -0.444 0.493 2.226 1.299 0.457 0.044
O3 0.130 0.304 3.419 -0.193 -0.130 0.310
C4 0.664 0.846 1.201 -8.726 -2.048 -4.314
C5 0.758 -0.408 0.248 0.859 0.587 0.626
C6 1.828 -0.188 -0.816 -0.001 -0.143 -0.016
O7 1.603 -1.216 -1.782 -0.037 -0.019 -0.048
C8 0.304 -1.634 -1.716 0.148 0.000 -0.020
O9 -0.120 -2.492 -2.429 -0.026 0.051 0.051
C10 -0.418 -0.858 -0.635 -0.109 0.247 0.207
B11 -1.252 0.344 -1.279 -0.004 0.027 -0.030
O12 -2.184 1.038 -0.587 0.000 0.002 0.038
O13 -0.967 0.698 -2.560 0.001 -0.010 0.008
H14 -0.576 0.071 4.037 0.015 -0.026 0.066
H15 1.494 1.102 1.603 5.354 1.597 2.659
H16 0.165 1.650 0.566 1.054 -0.564 0.832
H17 1.071 -1.249 0.871 0.008 -0.089 -0.057
H18 1.714 0.787 -1.296 -0.012 0.006 -0.009
H19 2.844 -0.294 -0.443 -0.001 -0.002 -0.002
H20 -1.102 -1.529 -0.118 0.005 0.007 0.004
H21 -2.241 0.773 0.343 0.002 0.006 -0.021
H22 -1.517 1.425 -2.862 -0.002 0.001 0.000

CC(=O)N/C=C/C=C/c1ccc(N)cc1

Energy above the relaxed shape: 0.483 eV

atom x y z Fx Fy Fz
C1 -0.107 -6.383 -1.318 -0.725 -0.789 -1.102
C2 0.300 -4.937 -1.603 -1.624 -1.906 0.620
O3 0.871 -4.646 -2.611 1.001 0.784 -0.977
N4 -0.156 -4.059 -0.674 -0.641 -0.550 1.080
C5 0.057 -2.716 -0.785 0.267 0.804 0.185
C6 -0.307 -1.804 0.124 -0.053 0.563 -0.077
C7 -0.038 -0.387 -0.031 0.023 0.265 -0.022
C8 -0.410 0.564 0.859 0.288 -0.198 -0.140
C9 -0.131 2.006 0.812 -0.490 -0.486 0.472
C10 -0.661 2.827 1.815 1.489 0.751 -2.226
C11 -0.463 4.206 1.783 -0.859 -1.690 0.877
C12 0.243 4.779 0.804 1.966 1.140 -3.362
N13 0.490 6.160 0.752 0.909 -0.474 -0.733
C14 0.790 3.972 -0.240 0.181 -0.019 0.282
C15 0.611 2.601 -0.206 0.274 0.237 -0.482
H16 0.812 -6.986 -1.306 -0.396 0.103 0.001
H17 -0.653 -6.520 -0.370 0.264 0.062 -0.407
H18 -0.776 -6.785 -2.191 1.284 0.871 1.583
H19 -0.709 -4.412 0.112 0.531 0.200 -0.656
H20 0.609 -2.467 -1.664 0.183 0.280 -0.415
H21 -0.831 -2.102 1.012 -0.211 -0.217 0.330
H22 0.502 -0.114 -0.936 -0.043 0.068 0.142
H23 -0.956 0.241 1.737 -0.066 -0.110 0.064
H24 -1.231 2.412 2.556 -1.332 -0.993 1.797
H25 -0.923 4.803 2.507 -0.534 0.824 1.132
H26 -0.165 6.698 1.236 -0.998 0.889 0.838
H27 0.718 6.594 -0.143 -0.166 -0.696 0.466
H28 1.391 4.411 -1.051 -0.403 -0.060 0.523
H29 1.040 1.967 -0.987 -0.116 0.345 0.206